# Bond dissociation enthalpies of C#CCNC(=S)NC (calculated, isolated molecules, 298.15 K, from a machine-learned potential, ±0.02 eV)

bond: radicals formed, bond dissociation enthalpy (eV)
C-C: [C]#C + [CH2]NC(=S)NC, 4.981
C-N: C#C[CH2] + CNC([NH])=S, 2.895
C-N: C#CC[NH] + CN[C]=S, 3.905
C-N: C#CCN[C]=S + C[NH], 3.907
C-N: C#CCNC([NH])=S + methyl radical ([CH3]), 3.437
C-H: [C]#CCNC(=S)NC + hydrogen atom ([H]), 5.794
C-H: C#C[CH]NC(=S)NC + hydrogen atom ([H]), 3.567
N-H: C#CC[N]C(=S)NC + hydrogen atom ([H]), 4.253
N-H: C#CCNC(=S)[N]C + hydrogen atom ([H]), 4.226
C-H: C#CCNC(=S)N[CH2] + hydrogen atom ([H]), 4.004